## Conformers of OCO/N=C\[C@](O)(F)Cc1ccc2cc(O)ccc2c1 (computed, isolated molecules, atoms numbered as in the SMILES, hydrogens last, from a machine-learned potential, ±0.1 kcal/mol)

conformer: shape | energy above the lowest (kcal/mol)
1: H21-O1-C2-O3 71°; O1-C2-O3-N4 -71°; C2-O3-N4-C5 179°; N4-C5-C6-O7 42°; C5-C6-O7-H25 -43°; hydrogen bond O7-H···O3 1.88 Å | 0.00
2: H21-O1-C2-O3 -71°; O1-C2-O3-N4 72°; C2-O3-N4-C5 -172°; N4-C5-C6-O7 -64°; C5-C6-O7-H25 -44° | 0.19
3: H21-O1-C2-O3 -73°; O1-C2-O3-N4 71°; C2-O3-N4-C5 -170°; N4-C5-C6-O7 -56°; C5-C6-O7-H25 50°; hydrogen bond O7-H···O3 2.04 Å | 0.25
4: H21-O1-C2-O3 71°; O1-C2-O3-N4 -72°; C2-O3-N4-C5 -175°; N4-C5-C6-O7 -39°; C5-C6-O7-H25 30°; hydrogen bond O7-H···O3 1.88 Å | 0.31
5: H21-O1-C2-O3 73°; O1-C2-O3-N4 -72°; C2-O3-N4-C5 172°; N4-C5-C6-O7 -52°; C5-C6-O7-H25 45°; hydrogen bond O7-H···O3 1.99 Å | 1.10